Conformers, calculated (gas phase, atoms numbered as in the SMILES, hydrogens last, machine-learned potential, ±0.1 kcal/mol)

COC(=O)[C@H]1CN[C@H](C#N)C1

conformer: shape, energy above the lowest (kcal/mol)
1: C1-O2-C3-O4 0°; O2-C3-C5-C6 103°, 0.00
2: C1-O2-C3-O4 1°; O2-C3-C5-C6 79°, 1.07
3: C1-O2-C3-O4 -1°; O2-C3-C5-C6 140°, 1.42
4: C1-O2-C3-O4 -1°; O2-C3-C5-C6 -76°, 1.97
5: C1-O2-C3-O4 0°; O2-C3-C5-C6 -75°, 2.15

COC(=O)[C@H]1CN[C@H](C)[C@H]2NCCC[C@@H]21

1: C1-O2-C3-O4 0°; O2-C3-C5-C6 115°; C3 on C5 equatorial; C9 on C8 equatorial; N11 on C10 equatorial; C14 on C15 equatorial; C8 on C10 equatorial; C5 on C15 equatorial, 0.00
2: C1-O2-C3-O4 1°; O2-C3-C5-C6 89°; C3 on C5 equatorial; C9 on C8 equatorial; N11 on C10 equatorial; C14 on C15 equatorial; C8 on C10 equatorial; C5 on C15 equatorial, 0.24
3: C1-O2-C3-O4 0°; O2-C3-C5-C6 -68°; C3 on C5 equatorial; C9 on C8 equatorial; N11 on C10 equatorial; C14 on C15 equatorial; C8 on C10 equatorial; C5 on C15 equatorial, 0.53
4: C1-O2-C3-O4 -1°; O2-C3-C5-C6 152°, 5.32
5: C1-O2-C3-O4 0°; O2-C3-C5-C6 -49°, 5.78

COC(=O)[C@H]1CN[C@@H](C)[C@@H]2NCCC[C@H]21

1: C1-O2-C3-O4 -1°; O2-C3-C5-C6 135°; C3 on C5 axial; C9 on C8 equatorial; N11 on C10 equatorial; C14 on C15 equatorial; C8 on C10 equatorial; C5 on C15 equatorial, 0.00
2: C1-O2-C3-O4 -1°; O2-C3-C5-C6 133°; C3 on C5 axial; C9 on C8 equatorial; N11 on C10 equatorial; C14 on C15 equatorial; C8 on C10 equatorial; C5 on C15 equatorial, 0.85
3: C1-O2-C3-O4 0°; O2-C3-C5-C6 -50°; C3 on C5 axial; C9 on C8 equatorial; N11 on C10 equatorial; C14 on C15 equatorial; C8 on C10 equatorial; C5 on C15 equatorial, 1.65
4: C1-O2-C3-O4 0°; O2-C3-C5-C6 -49°; C3 on C5 axial; C9 on C8 equatorial; N11 on C10 equatorial; C14 on C15 equatorial; C8 on C10 equatorial; C5 on C15 equatorial, 2.37
5: C1-O2-C3-O4 -2°; O2-C3-C5-C6 -112°; C3 on C5 axial; C9 on C8 equatorial; N11 on C10 equatorial; C14 on C15 equatorial; C8 on C10 equatorial; C5 on C15 equatorial, 2.65

COC(=O)[C@H]1CN[C@H](/C=C/c2cnc3cnncc3c2)C1

1: C1-O2-C3-O4 1°; O2-C3-C5-C6 78°; N7-C8-C9-C10 -6°; C9-C10-C11-C12 -161°, 0.00
2: C1-O2-C3-O4 1°; O2-C3-C5-C6 116°; N7-C8-C9-C10 -8°; C9-C10-C11-C12 -9°, 0.02
3: C1-O2-C3-O4 0°; O2-C3-C5-C6 -66°; N7-C8-C9-C10 132°; C9-C10-C11-C12 13°, 0.36
4: C1-O2-C3-O4 1°; O2-C3-C5-C6 78°; N7-C8-C9-C10 -132°; C9-C10-C11-C12 13°, 0.43
5: C1-O2-C3-O4 0°; O2-C3-C5-C6 -66°; N7-C8-C9-C10 -8°; C9-C10-C11-C12 8°, 0.89

COC(=O)[C@H]1CN[C@@H](/C=C\c2cnc3cnncc3c2)C1

1: C1-O2-C3-O4 0°; O2-C3-C5-C6 101°; N7-C8-C9-C10 -93°; C9-C10-C11-C12 -146°, 0.00
2: C1-O2-C3-O4 -1°; O2-C3-C5-C6 155°; N7-C8-C9-C10 -89°; C9-C10-C11-C12 -149°, 0.53
3: C1-O2-C3-O4 1°; O2-C3-C5-C6 98°; N7-C8-C9-C10 -102°; C9-C10-C11-C12 -146°, 3.62
4: C1-O2-C3-O4 -1°; O2-C3-C5-C6 -176°; N7-C8-C9-C10 -118°; C9-C10-C11-C12 -139°, 3.87

COC(=O)[C@H]1CN[C@@](Cl)(C(F)F)C[C@H](O)N1

1: C1-O2-C3-O4 -1°; O2-C3-C5-C6 -141°; N7-C8-C10-F11 -47°; C13-C14-O15-H28 -68°, 0.00
2: C1-O2-C3-O4 1°; O2-C3-C5-C6 83°; N7-C8-C10-F11 -177°; C13-C14-O15-H28 -167°, 2.31
3: C1-O2-C3-O4 1°; O2-C3-C5-C6 -76°; N7-C8-C10-F11 -176°; C13-C14-O15-H28 -167°, 3.12
4: C1-O2-C3-O4 -1°; O2-C3-C5-C6 -173°; N7-C8-C10-F11 -179°; C13-C14-O15-H28 31°, 6.04
5: C1-O2-C3-O4 0°; O2-C3-C5-C6 52°; N7-C8-C10-F11 -179°; C13-C14-O15-H28 -63°, 6.28